Torsional profiles, calculated (isolated molecules, the rest relaxed at each angle, atoms numbered as in the SMILES, hydrogens last, ±0.1 kcal/mol)

FC(F)(F)O/C=C/Cl

C2-O5-C6-C7 angle (degrees),torsional energy (kcal/mol)
0,1.1
15,1.3
30,1.6
45,2.0
60,2.0
75,1.6
90,1.2
105,0.8
120,0.4
135,0.1
150,0.0
165,0.0
180,0.0
195,0.0
210,0.0
225,0.1
240,0.4
255,0.8
270,1.2
285,1.6
300,2.0
315,2.0
330,1.6
345,1.3

CC(C)C1C=CC=C1

C1-C2-C4-C5 angle (degrees),torsional energy (kcal/mol)
0,4.6
15,3.7
30,1.8
45,0.3
60,0.0
75,0.6
90,2.2
105,4.1
120,4.6
135,3.3
150,1.4
165,0.2
180,0.1
195,0.2
210,1.4
225,3.3
240,4.6
255,4.1
270,2.2
285,0.6
300,0.0
315,0.3
330,1.8
345,3.7

CC(=C=O)c1ccccc1

C1-C2-C5-C6 angle (degrees),torsional energy (kcal/mol)
0,0.0
15,0.2
30,0.8
45,1.7
60,2.5
75,3.2
90,3.5
105,3.2
120,2.5
135,1.7
150,0.8
165,0.2
180,0.0
195,0.2
210,0.8
225,1.7
240,2.5
255,3.2
270,3.5
285,3.2
300,2.5
315,1.7
330,0.8
345,0.2

O=C(O)N1C=CNC=C1

O1-C2-N4-C5 angle (degrees),torsional energy (kcal/mol)
0,1.0
15,0.1
30,1.8
45,4.6
60,8.4
75,12.6
90,14.7
105,10.9
120,7.1
135,3.8
150,1.4
165,0.0
180,1.0
195,0.0
210,1.4
225,3.8
240,7.1
255,10.9
270,14.7
285,12.6
300,8.4
315,4.6
330,1.8
345,0.1

FCC1=CCC1

F1-C2-C3-C4 angle (degrees),torsional energy (kcal/mol)
0,0.1
15,0.4
30,1.1
45,1.9
60,2.1
75,1.7
90,0.9
105,0.3
120,0.0
135,0.1
150,0.6
165,1.3
180,1.7
195,1.3
210,0.6
225,0.1
240,0.0
255,0.3
270,0.9
285,1.7
300,2.1
315,1.9
330,1.1
345,0.4